Bond lengths and angles (computed, isolated molecules, atoms numbered as in the SMILES, hydrogens last)

CC(C)[C@@H]1C[C@@H](Br)[C@H]2CCC[C@@]21C#N:

{"bond": "C1-C2", "length_angstrom": 1.525}
{"bond": "C2-C3", "length_angstrom": 1.527}
{"bond": "C2-C4", "length_angstrom": 1.531}
{"bond": "C4-C5", "length_angstrom": 1.561}
{"bond": "C5-C6", "length_angstrom": 1.533}
{"bond": "C6-Br7", "length_angstrom": 1.951}
{"bond": "C6-C8", "length_angstrom": 1.509}
{"bond": "C8-C9", "length_angstrom": 1.512}
{"bond": "C9-C10", "length_angstrom": 1.559}
{"bond": "C10-C11", "length_angstrom": 1.558}
{"bond": "C11-C12", "length_angstrom": 1.543}
{"bond": "C12-C13", "length_angstrom": 1.473}
{"bond": "C13#N14", "length_angstrom": 1.158}
{"bond": "C12-C4", "length_angstrom": 1.563}
{"bond": "C12-C8", "length_angstrom": 1.535}
{"bond": "C1-H15", "length_angstrom": 1.092}
{"bond": "C1-H16", "length_angstrom": 1.090}
{"bond": "C1-H17", "length_angstrom": 1.087}
{"bond": "C2-H18", "length_angstrom": 1.097}
{"bond": "C3-H19", "length_angstrom": 1.092}
{"bond": "C3-H20", "length_angstrom": 1.088}
{"bond": "C3-H21", "length_angstrom": 1.090}
{"bond": "C4-H22", "length_angstrom": 1.092}
{"bond": "C5-H23", "length_angstrom": 1.093}
{"bond": "C5-H24", "length_angstrom": 1.087}
{"bond": "C6-H25", "length_angstrom": 1.085}
{"bond": "C8-H26", "length_angstrom": 1.100}
{"bond": "C9-H27", "length_angstrom": 1.088}
{"bond": "C9-H28", "length_angstrom": 1.090}
{"bond": "C10-H29", "length_angstrom": 1.088}
{"bond": "C10-H30", "length_angstrom": 1.088}
{"bond": "C11-H31", "length_angstrom": 1.090}
{"bond": "C11-H32", "length_angstrom": 1.087}

{"angle": "C1-C2-C3", "value_degrees": 108.7}
{"angle": "C1-C2-C4", "value_degrees": 111.4}
{"angle": "C3-C2-C4", "value_degrees": 110.7}
{"angle": "C2-C4-C5", "value_degrees": 112.9}
{"angle": "C2-C4-C12", "value_degrees": 115.8}
{"angle": "C5-C4-C12", "value_degrees": 104.0}
{"angle": "C4-C5-C6", "value_degrees": 108.3}
{"angle": "C5-C6-Br7", "value_degrees": 112.4}
{"angle": "C5-C6-C8", "value_degrees": 100.7}
{"angle": "Br7-C6-C8", "value_degrees": 113.7}
{"angle": "C6-C8-C9", "value_degrees": 130.3}
{"angle": "C6-C8-C12", "value_degrees": 106.1}
{"angle": "C9-C8-C12", "value_degrees": 104.6}
{"angle": "C8-C9-C10", "value_degrees": 101.5}

CC(C)[C@@H]1C[C@H](Br)[C@@H]2CCC[C@@]12C#N:

{"bond": "C1-C2", "length_angstrom": 1.525}
{"bond": "C2-C3", "length_angstrom": 1.524}
{"bond": "C2-C4", "length_angstrom": 1.525}
{"bond": "C4-C5", "length_angstrom": 1.554}
{"bond": "C5-C6", "length_angstrom": 1.550}
{"bond": "C6-Br7", "length_angstrom": 1.954}
{"bond": "C6-C8", "length_angstrom": 1.519}
{"bond": "C8-C9", "length_angstrom": 1.515}
{"bond": "C9-C10", "length_angstrom": 1.558}
{"bond": "C10-C11", "length_angstrom": 1.557}
{"bond": "C11-C12", "length_angstrom": 1.535}
{"bond": "C12-C13", "length_angstrom": 1.472}
{"bond": "C13#N14", "length_angstrom": 1.157}
{"bond": "C12-C4", "length_angstrom": 1.539}
{"bond": "C12-C8", "length_angstrom": 1.533}
{"bond": "C1-H15", "length_angstrom": 1.089}
{"bond": "C1-H16", "length_angstrom": 1.089}
{"bond": "C1-H17", "length_angstrom": 1.092}
{"bond": "C2-H18", "length_angstrom": 1.094}
{"bond": "C3-H19", "length_angstrom": 1.089}
{"bond": "C3-H20", "length_angstrom": 1.092}
{"bond": "C3-H21", "length_angstrom": 1.089}
{"bond": "C4-H22", "length_angstrom": 1.096}
{"bond": "C5-H23", "length_angstrom": 1.089}
{"bond": "C5-H24", "length_angstrom": 1.090}
{"bond": "C6-H25", "length_angstrom": 1.084}
{"bond": "C8-H26", "length_angstrom": 1.098}
{"bond": "C9-H27", "length_angstrom": 1.089}
{"bond": "C9-H28", "length_angstrom": 1.088}
{"bond": "C10-H29", "length_angstrom": 1.088}
{"bond": "C10-H30", "length_angstrom": 1.088}
{"bond": "C11-H31", "length_angstrom": 1.091}
{"bond": "C11-H32", "length_angstrom": 1.087}

{"angle": "C1-C2-C3", "value_degrees": 110.3}
{"angle": "C1-C2-C4", "value_degrees": 110.5}
{"angle": "C3-C2-C4", "value_degrees": 111.5}
{"angle": "C2-C4-C5", "value_degrees": 113.1}
{"angle": "C2-C4-C12", "value_degrees": 117.5}
{"angle": "C5-C4-C12", "value_degrees": 101.9}
{"angle": "C4-C5-C6", "value_degrees": 107.6}
{"angle": "C5-C6-Br7", "value_degrees": 112.0}
{"angle": "C5-C6-C8", "value_degrees": 103.5}
{"angle": "Br7-C6-C8", "value_degrees": 113.5}
{"angle": "C6-C8-C9", "value_degrees": 129.1}
{"angle": "C6-C8-C12", "value_degrees": 106.0}
{"angle": "C9-C8-C12", "value_degrees": 104.5}
{"angle": "C8-C9-C10", "value_degrees": 102.0}

CC(C)[C@@H]1CC(Br)C[C@H]1C(C)C:

{"bond": "C1-C2", "length_angstrom": 1.525}
{"bond": "C2-C3", "length_angstrom": 1.526}
{"bond": "C2-C4", "length_angstrom": 1.537}
{"bond": "C4-C5", "length_angstrom": 1.546}
{"bond": "C5-C6", "length_angstrom": 1.518}
{"bond": "C6-Br7", "length_angstrom": 1.948}
{"bond": "C6-C8", "length_angstrom": 1.515}
{"bond": "C8-C9", "length_angstrom": 1.537}
{"bond": "C9-C10", "length_angstrom": 1.530}
{"bond": "C10-C11", "length_angstrom": 1.525}
{"bond": "C10-C12", "length_angstrom": 1.525}
{"bond": "C9-C4", "length_angstrom": 1.557}
{"bond": "C1-H13", "length_angstrom": 1.090}
{"bond": "C1-H14", "length_angstrom": 1.091}
{"bond": "C1-H15", "length_angstrom": 1.091}
{"bond": "C2-H16", "length_angstrom": 1.094}
{"bond": "C3-H17", "length_angstrom": 1.090}
{"bond": "C3-H18", "length_angstrom": 1.090}
{"bond": "C3-H19", "length_angstrom": 1.091}
{"bond": "C4-H20", "length_angstrom": 1.093}
{"bond": "C5-H21", "length_angstrom": 1.089}
{"bond": "C5-H22", "length_angstrom": 1.090}
{"bond": "C6-H23", "length_angstrom": 1.087}
{"bond": "C8-H24", "length_angstrom": 1.094}
{"bond": "C8-H25", "length_angstrom": 1.088}
{"bond": "C9-H26", "length_angstrom": 1.096}
{"bond": "C10-H27", "length_angstrom": 1.097}
{"bond": "C11-H28", "length_angstrom": 1.092}
{"bond": "C11-H29", "length_angstrom": 1.089}
{"bond": "C11-H30", "length_angstrom": 1.090}
{"bond": "C12-H31", "length_angstrom": 1.090}
{"bond": "C12-H32", "length_angstrom": 1.089}
{"bond": "C12-H33", "length_angstrom": 1.092}

{"angle": "C1-C2-C3", "value_degrees": 110.1}
{"angle": "C1-C2-C4", "value_degrees": 110.8}
{"angle": "C3-C2-C4", "value_degrees": 113.6}
{"angle": "C2-C4-C5", "value_degrees": 113.9}
{"angle": "C2-C4-C9", "value_degrees": 113.4}
{"angle": "C5-C4-C9", "value_degrees": 105.6}
{"angle": "C4-C5-C6", "value_degrees": 103.7}
{"angle": "C5-C6-Br7", "value_degrees": 112.8}
{"angle": "C5-C6-C8", "value_degrees": 103.7}
{"angle": "Br7-C6-C8", "value_degrees": 113.1}
{"angle": "C6-C8-C9", "value_degrees": 103.0}
{"angle": "C8-C9-C10", "value_degrees": 113.0}
{"angle": "C8-C9-C4", "value_degrees": 105.4}
{"angle": "C10-C9-C4", "value_degrees": 113.7}